Effects of one substituent, computed (gas phase, 298.15 K, ±2 kJ/mol):

Bond dissociation enthalpy:

{"substituent": "mercapto", "molecule": "COCOC(=O)C(N)S", "product": "CO[CH]OC(=O)C(N)S + [H]", "bond_dissociation_enthalpy_kj_per_mol": 411}
{"substituent": "bromo", "molecule": "COCOC(=O)C(N)Br", "product": "CO[CH]OC(=O)C(N)Br + [H]", "bond_dissociation_enthalpy_kj_per_mol": 411}
{"substituent": "ethynyl", "molecule": "C#CC(N)C(=O)OCOC", "product": "C#CC(N)C(=O)O[CH]OC + [H]", "bond_dissociation_enthalpy_kj_per_mol": 412}
{"substituent": "acetyl", "molecule": "COCOC(=O)C(N)C(C)=O", "product": "CO[CH]OC(=O)C(N)C(C)=O + [H]", "bond_dissociation_enthalpy_kj_per_mol": 416}
{"substituent": "methylthio", "molecule": "COCOC(=O)C(N)SC", "product": "CO[CH]OC(=O)C(N)SC + [H]", "bond_dissociation_enthalpy_kj_per_mol": 407}
{"substituent": "carboxy", "molecule": "COCOC(=O)C(N)C(=O)O", "product": "CO[CH]OC(=O)C(N)C(=O)O + [H]", "bond_dissociation_enthalpy_kj_per_mol": 413}
{"substituent": "amino", "molecule": "COCOC(=O)C(N)N", "product": "CO[CH]OC(=O)C(N)N + [H]", "bond_dissociation_enthalpy_kj_per_mol": 411}
{"substituent": "fluoro", "molecule": "COCOC(=O)C(N)F", "product": "CO[CH]OC(=O)C(N)F + [H]", "bond_dissociation_enthalpy_kj_per_mol": 412}
{"substituent": "nitro", "molecule": "COCOC(=O)C(N)[N+](=O)[O-]", "product": "CO[CH]OC(=O)C(N)[N+](=O)[O-] + [H]", "bond_dissociation_enthalpy_kj_per_mol": 415}
{"substituent": "isopropyl", "molecule": "COCOC(=O)C(N)C(C)C", "product": "CO[CH]OC(=O)C(N)C(C)C + [H]", "bond_dissociation_enthalpy_kj_per_mol": 412}
{"substituent": "cyclopropyl", "molecule": "COCOC(=O)C(N)C1CC1", "product": "CO[CH]OC(=O)C(N)C1CC1 + [H]", "bond_dissociation_enthalpy_kj_per_mol": 412}
{"substituent": "aminomethyl", "molecule": "COCOC(=O)C(N)CN", "product": "CO[CH]OC(=O)C(N)CN + [H]", "bond_dissociation_enthalpy_kj_per_mol": 410}
{"substituent": "benzyl", "molecule": "COCOC(=O)C(N)Cc1ccccc1", "product": "CO[CH]OC(=O)C(N)Cc1ccccc1 + [H]", "bond_dissociation_enthalpy_kj_per_mol": 411}
{"substituent": "acetamido", "molecule": "COCOC(=O)C(N)NC(C)=O", "product": "CO[CH]OC(=O)C(N)NC(C)=O + [H]", "bond_dissociation_enthalpy_kj_per_mol": 407}
{"substituent": "carbamoyl", "molecule": "COCOC(=O)C(N)C(N)=O", "product": "CO[CH]OC(=O)C(N)C(N)=O + [H]", "bond_dissociation_enthalpy_kj_per_mol": 414}
{"substituent": "chloro", "molecule": "COCOC(=O)C(N)Cl", "product": "CO[CH]OC(=O)C(N)Cl + [H]", "bond_dissociation_enthalpy_kj_per_mol": 411}
{"substituent": "hydroxymethyl", "molecule": "COCOC(=O)C(N)CO", "product": "CO[CH]OC(=O)C(N)CO + [H]", "bond_dissociation_enthalpy_kj_per_mol": 411}
{"substituent": "hydroxy", "molecule": "COCOC(=O)C(N)O", "product": "CO[CH]OC(=O)C(N)O + [H]", "bond_dissociation_enthalpy_kj_per_mol": 413}
{"substituent": "methoxy", "molecule": "COCOC(=O)C(N)OC", "product": "CO[CH]OC(=O)C(N)OC + [H]", "bond_dissociation_enthalpy_kj_per_mol": 410}
{"substituent": "methoxycarbonyl", "molecule": "COCOC(=O)C(N)C(=O)OC", "product": "CO[CH]OC(=O)C(N)C(=O)OC + [H]", "bond_dissociation_enthalpy_kj_per_mol": 412}

{"substituent": "4-(trifluoromethyl)phenyl", "molecule": "N#CC(O)(O)Cc1ccc(C(F)(F)F)cc1", "product": "N#CC(O)(O)[CH]c1ccc(C(F)(F)F)cc1 + [H]", "bond_dissociation_enthalpy_kj_per_mol": 384}
{"substituent": "4-aminophenyl", "molecule": "N#CC(O)(O)Cc1ccc(N)cc1", "product": "N#CC(O)(O)[CH]c1ccc(N)cc1 + [H]", "bond_dissociation_enthalpy_kj_per_mol": 394}
{"substituent": "dimethylphosphino", "molecule": "CP(C)CC(O)(O)C#N", "product": "CP(C)[CH]C(O)(O)C#N + [H]", "bond_dissociation_enthalpy_kj_per_mol": 411}
{"substituent": "hydroxymethyl", "molecule": "N#CC(O)(O)CCO", "product": "N#CC(O)(O)[CH]CO + [H]", "bond_dissociation_enthalpy_kj_per_mol": 433}
{"substituent": "H", "molecule": "CC(O)(O)C#N", "product": "[CH2]C(O)(O)C#N + [H]", "bond_dissociation_enthalpy_kj_per_mol": 436}
{"substituent": "acetamido", "molecule": "CC(=O)NCC(O)(O)C#N", "product": "CC(=O)N[CH]C(O)(O)C#N + [H]", "bond_dissociation_enthalpy_kj_per_mol": 410}

Deprotonation enthalpy:

{"substituent": "fluoro", "molecule": "CS(=O)(=O)CNCF", "product": "CS(=O)(=O)C[N-]CF", "deprotonation_enthalpy_kj_per_mol": 1489}
{"substituent": "methoxycarbonyl", "molecule": "COC(=O)CNCS(C)(=O)=O", "product": "COC(=O)C[N-]CS(C)(=O)=O", "deprotonation_enthalpy_kj_per_mol": 1517}
{"substituent": "acetyl", "molecule": "CC(=O)CNCS(C)(=O)=O", "product": "CC(=O)C[N-]CS(C)(=O)=O", "deprotonation_enthalpy_kj_per_mol": 1523}
{"substituent": "hydroxymethyl", "molecule": "CS(=O)(=O)CNCCO", "product": "CS(=O)(=O)C[N-]CCO", "deprotonation_enthalpy_kj_per_mol": 1495}
{"substituent": "ethynyl", "molecule": "C#CCNCS(C)(=O)=O", "product": "C#CC[N-]CS(C)(=O)=O", "deprotonation_enthalpy_kj_per_mol": 1514}
{"substituent": "trifluoromethyl", "molecule": "CS(=O)(=O)CNCC(F)(F)F", "product": "CS(=O)(=O)C[N-]CC(F)(F)F", "deprotonation_enthalpy_kj_per_mol": 1481}
{"substituent": "cyano", "molecule": "CS(=O)(=O)CNCC#N", "product": "CS(=O)(=O)C[N-]CC#N", "deprotonation_enthalpy_kj_per_mol": 1473}
{"substituent": "methylsulfonyl", "molecule": "CS(=O)(=O)CNCS(C)(=O)=O", "product": "CS(=O)(=O)C[N-]CS(C)(=O)=O", "deprotonation_enthalpy_kj_per_mol": 1451}
{"substituent": "carbamoyl", "molecule": "CS(=O)(=O)CNCC(N)=O", "product": "CS(=O)(=O)C[N-]CC(N)=O", "deprotonation_enthalpy_kj_per_mol": 1485}
{"substituent": "methoxy", "molecule": "COCNCS(C)(=O)=O", "product": "COC[N-]CS(C)(=O)=O", "deprotonation_enthalpy_kj_per_mol": 1514}
{"substituent": "hydroxy", "molecule": "CS(=O)(=O)CNCO", "product": "CS(=O)(=O)C[N-]CO", "deprotonation_enthalpy_kj_per_mol": 1504}
{"substituent": "formyl", "molecule": "CS(=O)(=O)CNCC=O", "product": "CS(=O)(=O)C[N-]CC=O", "deprotonation_enthalpy_kj_per_mol": 1500}